**Computed bond dissociation enthalpy by substituent (gas phase, 298.15 K, from a machine-learned potential, ±0.02 eV)**

| substituent | molecule | product | bond dissociation enthalpy (eV) |
| --- | --- | --- | --- |
| phenyl | c1ccc(CNc2cccc(C3CC3)c2)cc1 | [c]1c(NCc2ccccc2)cccc1C1CC1 + [H] | 4.785 |
| acetamido | CC(=O)NCNc1cccc(C2CC2)c1 | CC(=O)NCNc1[c]c(C2CC2)ccc1 + [H] | 4.802 |
| hydroxymethyl | OCCNc1cccc(C2CC2)c1 | OCCNc1[c]c(C2CC2)ccc1 + [H] | 4.846 |
| bromo | BrCNc1cccc(C2CC2)c1 | BrCNc1[c]c(C2CC2)ccc1 + [H] | 4.848 |
| trifluoromethyl | FC(F)(F)CNc1cccc(C2CC2)c1 | FC(F)(F)CNc1[c]c(C2CC2)ccc1 + [H] | 4.848 |
| H | CNc1cccc(C2CC2)c1 | CNc1[c]c(C2CC2)ccc1 + [H] | 4.861 |
| formyl | O=CCNc1cccc(C2CC2)c1 | O=CCNc1[c]c(C2CC2)ccc1 + [H] | 4.864 |
| fluoro | FCNc1cccc(C2CC2)c1 | FCNc1[c]c(C2CC2)ccc1 + [H] | 4.864 |
| benzyl | c1ccc(CCNc2cccc(C3CC3)c2)cc1 | [c]1c(NCCc2ccccc2)cccc1C1CC1 + [H] | 4.874 |
| carbamoyl | NC(=O)CNc1cccc(C2CC2)c1 | NC(=O)CNc1[c]c(C2CC2)ccc1 + [H] | 4.892 |
| hydroxy | OCNc1cccc(C2CC2)c1 | OCNc1[c]c(C2CC2)ccc1 + [H] | 4.898 |
| carboxy | O=C(O)CNc1cccc(C2CC2)c1 | O=C(O)CNc1[c]c(C2CC2)ccc1 + [H] | 4.899 |

| substituent | molecule | product | bond dissociation enthalpy (eV) |
| --- | --- | --- | --- |
| methylsulfonyl | COC(CS(C)(=O)=O)(OC)SC | C[O] + CO[C](CS(C)(=O)=O)SC | 3.518 |
| methylsulfinyl | COC(CS(C)=O)(OC)SC | C[O] + CO[C](CS(C)=O)SC | 3.552 |
| chloro | COC(CCl)(OC)SC | C[O] + CO[C](CCl)SC | 3.575 |
| trifluoromethoxy | COC(COC(F)(F)F)(OC)SC | C[O] + CO[C](COC(F)(F)F)SC | 3.623 |
| cyanomethyl | COC(CCC#N)(OC)SC | C[O] + CO[C](CCC#N)SC | 3.624 |
| benzyl | COC(CCc1ccccc1)(OC)SC | C[O] + CO[C](CCc1ccccc1)SC | 3.652 |
| H | COC(C)(OC)SC | C[O] + CO[C](C)SC | 3.694 |

| substituent | molecule | product | bond dissociation enthalpy (eV) |
| --- | --- | --- | --- |
| 2-hydroxyethyl | COCCC(=O)C(O)CCO | COCCC(=O)C([O])CCO + [H] | 4.666 |
| chloromethyl | COCCC(=O)C(O)CCl | COCCC(=O)C([O])CCl + [H] | 4.673 |
| H | COCCC(=O)CO | COCCC(=O)C[O] + [H] | 4.691 |
| 2-furyl | COCCC(=O)C(O)c1ccco1 | COCCC(=O)C([O])c1ccco1 + [H] | 4.695 |
| propynyl | CC#CC(O)C(=O)CCOC | CC#CC([O])C(=O)CCOC + [H] | 4.744 |
| fluoromethyl | COCCC(=O)C(O)CF | COCCC(=O)C([O])CF + [H] | 4.756 |